**Isomers, computed (gas phase, 298.15 K)**

C13H17N3O2 (±0.3 kcal/mol)

isomer: enthalpy above the lowest of these (kcal/mol)
- O=C(O[C@H]1NCC[C@@H]2CCC[C@H]21)c1cccnn1: 0.0
- O=C(O[C@H]1NCC[C@@H]2CCC[C@@H]21)c1cccnn1: 3.0
- O=C(O[C@H]1NCC[C@H]2CCC[C@@H]21)c1cccnn1: 3.1
- O=C(O[C@H]1NCC[C@H]2CCC[C@H]21)c1cccnn1: 3.1

C9H16N2O2 (±0.2 kcal/mol)

- C1CN[C@]23OCN[C@H]2CCO[C@@H]3C1: 0.0
- C1CN[C@]23OCN[C@H]2CCO[C@H]3C1: 0.1
- C1CN[C@]23OCN[C@@H]2CCO[C@@H]3C1: 5.4
- C1CN[C@]23OCN[C@@H]2CCO[C@H]3C1: 24.4

C10H10N2O3 (±0.7 kcal/mol)

- NC(=O)c1cccc(/C=C\C[N+](=O)[O-])c1: 0.0
- CC(=O)Nc1cccc(/C=C/[N+](=O)[O-])c1: 3.5

C6H11O2PS (±0.5 kcal/mol)

- CP(C)C(=S)CCC(=O)O: 0.0
- CP(C)CC(=O)SCC=O: 7.3
- CP(C)CSC(=O)CC=O: 9.2
- CP(C)CC(=O)C(=O)CS: 11.9
- COC(=O)CC(=S)P(C)C: 13.2
- CP(C)/C=C/C(=O)OCS: 13.5
- CP(C)C1=CCCS1(=O)=O: 20.8

C4H7BO4S (±0.5 kcal/mol)

- O=C(O)CC(=S)CB(O)O: 0.0
- O=C(O)CCC(=S)B(O)O: 2.1
- CSC(=O)CC(=O)B(O)O: 8.8
- O=C(CS)C(=O)CB(O)O: 9.5
- O=CCOC(=S)CB(O)O: 18.6
- CS(=O)(=O)CC#CB(O)O: 44.9
- CS(=O)(=O)C#CCB(O)O: 55.5
- CS(=O)(=O)[C@H]1C=C1B(O)O: 59.8

C7H9FO2 (±0.2 kcal/mol)

- COC(=O)[C@H]1C[C@H]1/C=C\F: 0.0
- COC(=O)[C@H]1C[C@@H]1/C=C/F: 0.7
- COC(=O)[C@H]1C[C@@H]1/C=C\F: 1.1
- COC(=O)[C@H]1C[C@H]1/C=C/F: 2.6